Geometry and vibrations of O=C1C[C@@H](F)CCN1, C5H8FNO (calculated, isolated molecules, Å, at the energy minimum)

16
C5H8FNO
O 2.615 0.993 -0.181
C 1.467 0.590 -0.147
C 1.160 -0.894 -0.091
C -0.235 -1.239 0.373
F -0.304 -1.041 1.756
C -1.266 -0.345 -0.278
C -0.978 1.103 0.067
N 0.405 1.436 -0.241
H 1.305 -1.280 -1.102
H 1.906 -1.363 0.545
H -0.452 -2.293 0.202
H -2.264 -0.612 0.063
H -1.221 -0.494 -1.358
H -1.187 1.272 1.125
H -1.624 1.760 -0.513
H 0.672 2.407 -0.221

Frequencies (harmonic, cm-1): 87, 127, 236, 355, 367, 457, 499, 538, 593, 656, 732, 791, 871, 902, 956, 996, 1020, 1083, 1130, 1133, 1193, 1253, 1277, 1341, 1359, 1379, 1394, 1409, 1424, 1452, 1482, 1500, 1536, 1760, 3044, 3057, 3062, 3085, 3100, 3118, 3134, 3608
Zero-point energy: 3.626 eV
Entropy at 298.15 K (vibrations below 60 cm^-1 counted as 60): 348.7 J/(mol K)
Rotational constants (GHz): 3.197, 1.897, 1.460